# Conformers (computed, gas phase, atoms numbered as in the SMILES, hydrogens last, ±0.1 kcal/mol)

## CC(C)[C@H]1CCCC[C@H](N(C)C)[C@H]1[C@@H](CO)CCC1CCNCC1

conformer	shape	ΔE (kcal/mol)
1	C1-C2-C4-C5 -178°; C8-C9-N10-C11 -49°; C9-C13-C14-C15 -85°; C13-C14-C15-O16 78°; C14-C15-O16-H52 -54°; hydrogen bond O16-H···N10 1.81 Å	0.00
2	C1-C2-C4-C5 -35°; C8-C9-N10-C11 41°; C9-C13-C14-C15 -76°; C13-C14-C15-O16 -63°; C14-C15-O16-H52 -65°; C18 on C19 axial	5.14
3	C1-C2-C4-C5 -39°; C8-C9-N10-C11 40°; C9-C13-C14-C15 -75°; C13-C14-C15-O16 -176°; C14-C15-O16-H52 59°; C18 on C19 axial	8.06

## CC(C)[C@H]1CCCC[C@H](N(C)C)[C@@H]1[C@@H](CO)CCC1CCNCC1

conformer	shape	ΔE (kcal/mol)
1	C1-C2-C4-C5 34°; C8-C9-N10-C11 149°; C9-C13-C14-C15 53°; C13-C14-C15-O16 53°; C14-C15-O16-H52 -80°; C18 on C19 equatorial; hydrogen bond O16-H···N10 2.00 Å	0.00
2	C1-C2-C4-C5 50°; C8-C9-N10-C11 161°; C9-C13-C14-C15 41°; C13-C14-C15-O16 56°; C14-C15-O16-H52 -82°; C18 on C19 equatorial; hydrogen bond O16-H···N10 1.90 Å	0.71
3	C1-C2-C4-C5 47°; C8-C9-N10-C11 165°; C9-C13-C14-C15 33°; C13-C14-C15-O16 56°; C14-C15-O16-H52 -75°; C18 on C19 equatorial; hydrogen bond O16-H···N10 1.85 Å	1.22
4	C1-C2-C4-C5 163°; C8-C9-N10-C11 152°; C9-C13-C14-C15 43°; C13-C14-C15-O16 55°; C14-C15-O16-H52 -75°; C18 on C19 equatorial; hydrogen bond O16-H···N10 1.90 Å	3.49
5	C1-C2-C4-C5 -61°; C8-C9-N10-C11 -67°; C9-C13-C14-C15 -83°; C13-C14-C15-O16 86°; C14-C15-O16-H52 -43°; hydrogen bond O16-H···N10 1.82 Å	11.29

## CN(c1c(N(C#N)S(=O)(=O)C2CCOCC2)n[nH]c1CO)C1CC1

conformer	shape	ΔE (kcal/mol)
1	C1-N2-C3-C4 -110°; C3-C4-N5-C6 -101°; C4-N5-S8-O9 -150°; N5-S8-C11-C12 -67°; N18-C19-C20-O21 -20°; S8 on C11 equatorial	0.00
2	C1-N2-C3-C4 -46°; C3-C4-N5-C6 -72°; C4-N5-S8-O9 -32°; N5-S8-C11-C12 60°; N18-C19-C20-O21 -69°; S8 on C11 equatorial	0.24
3	C1-N2-C3-C4 -47°; C3-C4-N5-C6 -69°; C4-N5-S8-O9 -142°; N5-S8-C11-C12 -69°; N18-C19-C20-O21 26°; S8 on C11 equatorial	1.32
4	C1-N2-C3-C4 -90°; C3-C4-N5-C6 -67°; C4-N5-S8-O9 -137°; N5-S8-C11-C12 -65°; N18-C19-C20-O21 -88°; S8 on C11 equatorial	1.33
5	C1-N2-C3-C4 -90°; C3-C4-N5-C6 -63°; C4-N5-S8-O9 -140°; N5-S8-C11-C12 -66°; N18-C19-C20-O21 9°; S8 on C11 equatorial	1.35

## C#CCC(=N)Cc1ccc(F)cc1

conformer	shape	ΔE (kcal/mol)
1	C2-C3-C4-N5 2°; C3-C4-C6-C7 71°; C4-C6-C7-C8 62°	0.00
2	C2-C3-C4-N5 -123°; C3-C4-C6-C7 -178°; C4-C6-C7-C8 87°	0.85
3	C2-C3-C4-N5 128°; C3-C4-C6-C7 -58°; C4-C6-C7-C8 -71°	1.15
4	C2-C3-C4-N5 -130°; C3-C4-C6-C7 62°; C4-C6-C7-C8 71°	1.17

## OCC[C@H]1C[C@H](Cl)c2oncc2[C@H]1F

conformer	shape	ΔE (kcal/mol)
1	H15-O1-C2-C3 -175°; O1-C2-C3-C4 -54°; C2-C3-C4-C5 -176°	0.00
2	H15-O1-C2-C3 51°; O1-C2-C3-C4 65°; C2-C3-C4-C5 173°	0.46
3	H15-O1-C2-C3 -175°; O1-C2-C3-C4 61°; C2-C3-C4-C5 73°	0.64
4	H15-O1-C2-C3 -80°; O1-C2-C3-C4 59°; C2-C3-C4-C5 67°	1.06
5	H15-O1-C2-C3 176°; O1-C2-C3-C4 65°; C2-C3-C4-C5 158°	1.21

## OCC[C@H]1C[C@@H](Cl)c2oncc2[C@H]1F

conformer	shape	ΔE (kcal/mol)
1	H15-O1-C2-C3 -175°; O1-C2-C3-C4 -54°; C2-C3-C4-C5 -175°	0.00
2	H15-O1-C2-C3 176°; O1-C2-C3-C4 54°; C2-C3-C4-C5 64°	0.49
3	H15-O1-C2-C3 50°; O1-C2-C3-C4 66°; C2-C3-C4-C5 173°	0.81
4	H15-O1-C2-C3 71°; O1-C2-C3-C4 55°; C2-C3-C4-C5 67°	1.07
5	H15-O1-C2-C3 175°; O1-C2-C3-C4 63°; C2-C3-C4-C5 157°	1.62